Acidities, computed (isolated molecules, 298.15 K, machine-learned potential, ±0.5 kcal/mol)

**CC(=O)NCC(O)(C#N)C(N)=O**

| ion formed | atom | deprotonation enthalpy (kcal/mol) |
| --- | --- | --- |
| CC(=O)NCC([O-])(C#N)C(N)=O | O | 336.4 |
| CC(=O)[N-]CC(O)(C#N)C(N)=O | N | 336.5 |
| CC(=O)NCC(O)(C#N)C([NH-])=O | N | 336.7 |
| [CH2-]C(=O)NCC(O)(C#N)C(N)=O | C | 350.0 |

**C[Si](C)(C)NC(=O)NC(F)F**

| ion formed | atom | deprotonation enthalpy (kcal/mol) |
| --- | --- | --- |
| C[Si](C)(C)NC(=O)[N-]C(F)F | N | 339.6 |
| C[Si](C)(C)[N-]C(=O)NC(F)F | N | 344.0 |

**CN(C)C1CC(C(=O)O)C(=O)O1**

| ion formed | atom | deprotonation enthalpy (kcal/mol) |
| --- | --- | --- |
| CN(C)C1C[C-](C(=O)O)C(=O)O1 | C | 332.1 |
| CN(C)C1CC(C(=O)[O-])C(=O)O1 | O | 334.7 |

**Nc1cnc(Cl)cn1**

| ion formed | atom | deprotonation enthalpy (kcal/mol) |
| --- | --- | --- |
| [NH-]c1cnc(Cl)cn1 | N | 349.4 |

**CCCNC(=O)NCC(=O)O**

| ion formed | atom | deprotonation enthalpy (kcal/mol) |
| --- | --- | --- |
| CCCNC(=O)NCC(=O)[O-] | O | 332.8 |
| CCC[N-]C(=O)NCC(=O)O | N | 339.5 |
| CCCNC(=O)[N-]CC(=O)O | N | 339.8 |
| CCCNC(=O)N[CH-]C(=O)O | C | 353.1 |

**NC(C=O)c1cscn1**

| ion formed | atom | deprotonation enthalpy (kcal/mol) |
| --- | --- | --- |
| N[C-](C=O)c1cscn1 | C | 346.3 |
| [NH-]C(C=O)c1cscn1 | N | 372.5 |

**C=CC=CSC(C#N)C=C**

| ion formed | atom | deprotonation enthalpy (kcal/mol) |
| --- | --- | --- |
| C=CC=CS[C-](C#N)C=C | C | 339.5 |

**C=CCC(=O)SCCO**

| ion formed | atom | deprotonation enthalpy (kcal/mol) |
| --- | --- | --- |
| C=C[CH-]C(=O)SCCO | C | 339.0 |
| C=CCC(=O)SCC[O-] | O | 367.3 |

**N#Cc1cccc(C(=O)NCCO)c1**

| ion formed | atom | deprotonation enthalpy (kcal/mol) |
| --- | --- | --- |
| N#Cc1cccc(C(=O)[N-]CCO)c1 | N | 335.1 |